Bond dissociation enthalpies (computed, gas phase, 298.15 K, ±0.5 kcal/mol)

C=C(C#N)C1CO1

bond  radicals formed         bond dissociation enthalpy (kcal/mol)
C-H   C=C(C#N)[C]1CO1 + [H]   94.2
C-C   C=[C]C#N + [CH]1CO1     102.5
C-H   C=C(C#N)C1[CH]O1 + [H]  104.9
C-H   [CH]=C(C#N)C1CO1 + [H]  114.6
C-C   C=[C]C1CO1 + [C]#N      129.4

C=C(C(=O)OC)C1CO1

bond  radicals formed              bond dissociation enthalpy (kcal/mol)
C-O   C=C(C([O])=O)C1CO1 + [CH3]   88.2
C-H   C=C([C]1CO1)C(=O)OC + [H]    93.5
C-H   [CH2]OC(=O)C(=C)C1CO1 + [H]  99.2
C-O   C=C([C]=O)C1CO1 + C[O]       99.8
C-C   C=[C]C1CO1 + CO[C]=O         103.6
C-H   C=C(C(=O)OC)C1[CH]O1 + [H]   104.4
C-C   C=[C]C(=O)OC + [CH]1CO1      108.8
C-H   [CH]=C(C(=O)OC)C1CO1 + [H]   113.7

C=C(C1CCC1)C1CO1

bond  radicals formed            bond dissociation enthalpy (kcal/mol)
C-H   C=C([C]1CCC1)C1CO1 + [H]   85.1
C-H   C=C([C]1CO1)C1CCC1 + [H]   94.6
C-H   C=C(C1[CH]CC1)C1CO1 + [H]  100.5
C-H   C=C(C1C[CH]C1)C1CO1 + [H]  100.6
C-C   C=[C]C1CO1 + [CH]1CCC1     100.9
C-C   C=[C]C1CCC1 + [CH]1CO1     104.5
C-H   C=C(C1CCC1)C1[CH]O1 + [H]  104.5
C-H   [CH]=C(C1CCC1)C1CO1 + [H]  112.6

C=C(C1CO1)P(C)C

bond  radicals formed            bond dissociation enthalpy (kcal/mol)
C-P   C=C([P]C)C1CO1 + [CH3]     70.4
C-P   C=[C]C1CO1 + C[P]C         82.1
C-H   C=C([C]1CO1)P(C)C + [H]    93.3
C-H   [CH2]P(C)C(=C)C1CO1 + [H]  96.8
C-C   C=[C]P(C)C + [CH]1CO1      98.2
C-H   C=C(C1[CH]O1)P(C)C + [H]   104.4
C-H   [CH]=C(C1CO1)P(C)C + [H]   111.0

C=C(C1CO1)S(C)(=O)=O

bond  radicals formed                 bond dissociation enthalpy (kcal/mol)
C-S   C=C(C1CO1)[S](=O)=O + [CH3]     72.1
C-S   C=[C]C1CO1 + C[S](=O)=O         78.9
C-H   C=C([C]1CO1)S(C)(=O)=O + [H]    93.2
C-H   C=C(C1[CH]O1)S(C)(=O)=O + [H]   104.0
C-H   [CH2]S(=O)(=O)C(=C)C1CO1 + [H]  104.5
C-C   C=[C]S(C)(=O)=O + [CH]1CO1      108.2
C-H   [CH]=C(C1CO1)S(C)(=O)=O + [H]   111.2

C=C(C1CO1)[N+](=O)[O-]

bond  radicals formed                  bond dissociation enthalpy (kcal/mol)
C-N   C=[C]C1CO1 + O=[N+][O-]          69.2
C-H   C=C([C]1CO1)[N+](=O)[O-] + [H]   94.7
C-H   C=C(C1[CH]O1)[N+](=O)[O-] + [H]  105.1
C-C   C=[C][N+](=O)[O-] + [CH]1CO1     113.2
C-H   [CH]=C(C1CO1)[N+](=O)[O-] + [H]  115.5

C=C(CC#N)C1CO1

bond  radicals formed          bond dissociation enthalpy (kcal/mol)
C-H   C=C([CH]C#N)C1CO1 + [H]  82.2
C-C   C=[C]C1CO1 + [CH2]C#N    92.2
C-H   C=C(CC#N)[C]1CO1 + [H]   94.7
C-H   C=C(CC#N)C1[CH]O1 + [H]  104.9
C-C   [CH2]C(=C)C1CO1 + [C]#N  105.9
C-C   C=[C]CC#N + [CH]1CO1     106.5
C-H   [CH]=C(CC#N)C1CO1 + [H]  114.4

C=C(CC(=O)O)C1CO1

bond  radicals formed             bond dissociation enthalpy (kcal/mol)
C-C   [CH2]C(=C)C1CO1 + O=[C]O    78.5
C-H   C=C([CH]C(=O)O)C1CO1 + [H]  83.3
C-H   C=C(CC(=O)O)[C]1CO1 + [H]   95.1
C-C   C=[C]C1CO1 + [CH2]C(=O)O    95.5
C-H   C=C(CC(=O)O)C1[CH]O1 + [H]  104.3
C-C   C=[C]CC(=O)O + [CH]1CO1     106.4
C-O   C=C(C[C]=O)C1CO1 + [OH]     109.0
O-H   C=C(CC([O])=O)C1CO1 + [H]   109.7
C-H   [CH]=C(CC(=O)O)C1CO1 + [H]  112.9